**Conformers, calculated (gas phase, atoms numbered as in the SMILES, hydrogens last, from a machine-learned potential, ±0.1 kcal/mol)**

**COCC=C=CNC(C)=O**

conformer,shape,energy above the lowest (kcal/mol)
1,C1-O2-C3-C4 70°; O2-C3-C4-C5 -125°; C5-C6-N7-C8 180°; C6-N7-C8-C9 -180°,0.00
2,C1-O2-C3-C4 70°; O2-C3-C4-C5 -121°; C5-C6-N7-C8 179°; C6-N7-C8-C9 180°,0.12
3,C1-O2-C3-C4 71°; O2-C3-C4-C5 -125°; C5-C6-N7-C8 180°; C6-N7-C8-C9 -177°,0.15
4,C1-O2-C3-C4 -176°; O2-C3-C4-C5 -123°; C5-C6-N7-C8 -179°; C6-N7-C8-C9 179°,0.25
5,C1-O2-C3-C4 72°; O2-C3-C4-C5 118°; C5-C6-N7-C8 180°; C6-N7-C8-C9 -179°,1.72

**COCC=C=CS**

conformer,shape,energy above the lowest (kcal/mol)
1,C1-O2-C3-C4 -71°; O2-C3-C4-C5 120°; C5-C6-S7-H15 0°,0.00
2,C1-O2-C3-C4 -72°; O2-C3-C4-C5 120°; C5-C6-S7-H15 1°,0.09
3,C1-O2-C3-C4 177°; O2-C3-C4-C5 128°; C5-C6-S7-H15 0°,0.46
4,C1-O2-C3-C4 178°; O2-C3-C4-C5 126°; C5-C6-S7-H15 2°,0.61
5,C1-O2-C3-C4 71°; O2-C3-C4-C5 115°; C5-C6-S7-H15 -1°,1.62

15
COCC=C=CS conformer 1, 0.00 kcal/mol
C 1.97 -0.11 -0.70
O 1.70 -1.26 0.07
C 0.31 -1.51 0.18
C -0.38 -0.51 1.07
C -1.35 0.26 0.66
C -2.30 1.04 0.20
S -2.07 2.63 -0.51
H 1.58 0.79 -0.23
H 1.54 -0.20 -1.70
H 3.05 -0.03 -0.78
H -0.16 -1.51 -0.81
H 0.23 -2.51 0.61
H -0.03 -0.45 2.10
H -3.34 0.73 0.24
H -0.74 2.65 -0.39

15
COCC=C=CS conformer 2, 0.09 kcal/mol
C -1.90 -0.88 1.15
O -0.69 -0.92 1.87
C 0.29 -0.05 1.34
C 0.83 -0.54 0.02
C 0.75 0.14 -1.09
C 0.68 0.84 -2.19
S 1.88 2.01 -2.75
H -2.32 0.13 1.16
H -1.76 -1.19 0.11
H -2.58 -1.56 1.64
H 1.09 -0.01 2.08
H -0.12 0.96 1.21
H 1.31 -1.52 0.03
H -0.17 0.75 -2.86
H 2.73 1.84 -1.73

15
COCC=C=CS conformer 3, 0.46 kcal/mol
C 0.69 2.72 0.28
O 0.97 1.39 -0.10
C -0.22 0.71 -0.45
C 0.15 -0.67 -0.90
C -0.40 -1.75 -0.40
C -0.94 -2.83 0.10
S -0.33 -3.75 1.48
H 0.04 2.76 1.16
H 0.21 3.28 -0.54
H 1.64 3.19 0.52
H -0.90 0.66 0.41
H -0.73 1.24 -1.26
H 0.90 -0.74 -1.68
H -1.85 -3.25 -0.32
H 0.74 -2.97 1.70

15
COCC=C=CS conformer 4, 0.61 kcal/mol
C 1.54 1.83 1.67
O 1.06 0.53 1.42
C 0.59 0.40 0.10
C 0.15 -1.01 -0.11
C -1.04 -1.33 -0.54
C -2.22 -1.65 -1.00
S -2.65 -1.84 -2.70
H 0.75 2.58 1.56
H 1.91 1.86 2.69
H 2.36 2.09 0.99
H -0.24 1.09 -0.09
H 1.40 0.65 -0.60
H 0.87 -1.78 0.13
H -3.05 -1.82 -0.33
H -1.43 -1.60 -3.19

**COCC=C=Cc1ccncc1**

conformer,shape,energy above the lowest (kcal/mol)
1,C1-O2-C3-C4 -73°; O2-C3-C4-C5 121°; C5-C6-C7-C8 171°,0.00
2,C1-O2-C3-C4 -72°; O2-C3-C4-C5 120°; C5-C6-C7-C8 180°,0.14
3,C1-O2-C3-C4 178°; O2-C3-C4-C5 127°; C5-C6-C7-C8 1°,0.67
4,C1-O2-C3-C4 177°; O2-C3-C4-C5 122°; C5-C6-C7-C8 178°,0.67